Computed tautomeric equilibria (isolated molecules, 298.15 K, machine-learned potential, ±3 kJ/mol)

{"tautomer_a": "C=C(O)N(CCO)C1CSCN1", "tautomer_b": "CC(=O)N(CCO)C1CSCN1", "delta_h_a_to_b_kj_per_mol": -93.6, "delta_g_a_to_b_kj_per_mol": -97.5, "b_at_equilibrium": ">99"}
{"tautomer_a": "C=C(O)N(CO)c1cc(Sc2ncn[nH]2)ns1", "tautomer_b": "CC(=O)N(CO)c1cc(Sc2ncn[nH]2)ns1", "delta_h_a_to_b_kj_per_mol": -98.5, "delta_g_a_to_b_kj_per_mol": -98.2, "b_at_equilibrium": ">99"}
{"tautomer_a": "CC(=O)N(CO)c1cc(Sc2nc[nH]n2)ns1", "tautomer_b": "CC(=O)N(CO)c1cc(Sc2ncn[nH]2)ns1", "delta_h_a_to_b_kj_per_mol": -17.3, "delta_g_a_to_b_kj_per_mol": -15.2, "b_at_equilibrium": ">99"}
{"tautomer_a": "C=C(O)N(CO)c1cc(Sc2nnc[nH]2)ns1", "tautomer_b": "CC(=O)N(CO)c1cc(Sc2ncn[nH]2)ns1", "delta_h_a_to_b_kj_per_mol": -117.8, "delta_g_a_to_b_kj_per_mol": -118.0, "b_at_equilibrium": ">99"}
{"tautomer_a": "CC(=O)N(CO)c1cc(Sc2nnc[nH]2)ns1", "tautomer_b": "CC(=O)N(CO)c1cc(Sc2ncn[nH]2)ns1", "delta_h_a_to_b_kj_per_mol": -16.7, "delta_g_a_to_b_kj_per_mol": -17.4, "b_at_equilibrium": ">99"}
{"tautomer_a": "C=C(O)N(CO)c1nnnc2cccnc12", "tautomer_b": "CC(=O)N(CO)c1nnnc2cccnc12", "delta_h_a_to_b_kj_per_mol": -73.9, "delta_g_a_to_b_kj_per_mol": -76.8, "b_at_equilibrium": ">99"}
{"tautomer_a": "C=C(O)N(O)C(F)(F)c1nnc(CN)n1C(F)F", "tautomer_b": "CC(=O)N(O)C(F)(F)c1nnc(CN)n1C(F)F", "delta_h_a_to_b_kj_per_mol": -99.7, "delta_g_a_to_b_kj_per_mol": -101.8, "b_at_equilibrium": ">99"}
{"tautomer_a": "C=C(O)N(c1cnncn1)S(=O)(=O)c1ccccc1NN", "tautomer_b": "CC(=O)N(c1cnncn1)S(=O)(=O)c1ccccc1NN", "delta_h_a_to_b_kj_per_mol": -82.7, "delta_g_a_to_b_kj_per_mol": -82.0, "b_at_equilibrium": ">99"}
{"tautomer_a": "C=C(O)N1CC(C(=O)O)CC2(N)NCOC12", "tautomer_b": "CC(=O)N1CC(C(=O)O)CC2(N)NCOC12", "delta_h_a_to_b_kj_per_mol": -105.2, "delta_g_a_to_b_kj_per_mol": -108.6, "b_at_equilibrium": ">99"}
{"tautomer_a": "C=C(O)N1CC(=C(O)O)CC2(N)NCOC12", "tautomer_b": "CC(=O)N1CC(C(=O)O)CC2(N)NCOC12", "delta_h_a_to_b_kj_per_mol": -201.5, "delta_g_a_to_b_kj_per_mol": -200.2, "b_at_equilibrium": ">99"}
{"tautomer_a": "CC(=O)N1CC(=C(O)O)CC2(N)NCOC12", "tautomer_b": "CC(=O)N1CC(C(=O)O)CC2(N)NCOC12", "delta_h_a_to_b_kj_per_mol": -85.1, "delta_g_a_to_b_kj_per_mol": -88.9, "b_at_equilibrium": ">99"}